Calculated bond lengths and angles (gas phase, atoms numbered as in the SMILES, hydrogens last)

c1ccc2c(c1)CCOCC2

bond,length (Å)
C1:C2,1.387
C2:C3,1.391
C3:C4,1.393
C4:C5,1.403
C5:C6,1.394
C5-C7,1.505
C7-C8,1.526
C8-O9,1.412
O9-C10,1.412
C10-C11,1.526
C6:C1,1.391
C11-C4,1.505

angle,value (degrees)
C2-C1-C6,119.5
C1-C2-C3,119.5
C2-C3-C4,121.4
C3-C4-C5,119.1
C3-C4-C11,119.9
C5-C4-C11,121.1
C4-C5-C6,119.1
C4-C5-C7,121.1
C6-C5-C7,119.9
C5-C6-C1,121.4
C5-C7-C8,114.9
C7-C8-O9,114.0
C8-O9-C10,114.6
O9-C10-C11,114.0

c1ccc2c(c1)CCS[C@H]1OCN[C@@H]21

bond,length (Å)
C1:C2,1.387
C2:C3,1.390
C3:C4,1.396
C4:C5,1.403
C5:C6,1.393
C5-C7,1.502
C7-C8,1.532
C8-S9,1.814
S9-C10,1.812
C10-O11,1.412
O11-C12,1.436
C12-N13,1.433
N13-C14,1.465
C6:C1,1.389
C14-C10,1.560
C14-C4,1.513

angle,value (degrees)
C2-C1-C6,119.2
C1-C2-C3,119.8
C2-C3-C4,121.3
C3-C4-C5,118.9
C3-C4-C14,118.3
C5-C4-C14,122.8
C4-C5-C6,119.2
C4-C5-C7,121.8
C6-C5-C7,119.0
C5-C6-C1,121.5
C5-C7-C8,113.3
C7-C8-S9,114.1
C8-S9-C10,97.6
S9-C10-O11,107.7

c1ccc2c(c1)CCSCN2

bond,length (Å)
C1:C2,1.389
C2:C3,1.388
C3:C4,1.396
C4:C5,1.404
C5:C6,1.395
C5-C7,1.506
C7-C8,1.530
C8-S9,1.801
S9-C10,1.803
C10-N11,1.455
C6:C1,1.390
N11-C4,1.411

angle,value (degrees)
C2-C1-C6,119.2
C1-C2-C3,119.6
C2-C3-C4,121.1
C3-C4-C5,119.7
C3-C4-N11,119.7
C5-C4-N11,120.5
C4-C5-C6,118.1
C4-C5-C7,122.4
C6-C5-C7,119.3
C5-C6-C1,122.1
C5-C7-C8,115.9
C7-C8-S9,114.1
C8-S9-C10,99.1
S9-C10-N11,115.4

c1ccc2c(c1)CN2

bond,length (Å)
C1:C2,1.396
C2:C3,1.402
C3:C4,1.379
C4:C5,1.390
C5:C6,1.376
C5-C7,1.517
C7-N8,1.512
C6:C1,1.404
N8-C4,1.428

angle,value (degrees)
C2-C1-C6,121.8
C1-C2-C3,122.6
C2-C3-C4,114.3
C3-C4-C5,123.6
C3-C4-N8,140.9
C5-C4-N8,95.3
C4-C5-C6,122.4
C4-C5-C7,89.3
C6-C5-C7,148.3
C5-C6-C1,115.4
C5-C7-N8,86.9
C7-N8-C4,88.1

c1ccc2c(c1)CNC[C@H]2CN1C[C@@H]2CCCC[C@H]21

bond,length (Å)
C1:C2,1.391
C2:C3,1.388
C3:C4,1.399
C4:C5,1.398
C5:C6,1.395
C5-C7,1.506
C7-N8,1.453
N8-C9,1.454
C9-C10,1.525
C10-C11,1.527
C11-N12,1.449
N12-C13,1.495
C13-C14,1.538
C14-C15,1.508
C15-C16,1.542
C16-C17,1.541
C17-C18,1.543
C18-C19,1.505
C6:C1,1.387
C19-N12,1.476
C10-C4,1.517
C19-C14,1.517

angle,value (degrees)
C2-C1-C6,119.3
C1-C2-C3,119.8
C2-C3-C4,121.4
C3-C4-C5,118.5
C3-C4-C10,120.5
C5-C4-C10,121.0
C4-C5-C6,119.8
C4-C5-C7,120.7
C6-C5-C7,119.4
C5-C6-C1,121.1
C5-C7-N8,109.9
C7-N8-C9,109.7
N8-C9-C10,109.8
C9-C10-C11,109.6

c1ccc2c(c1)CNC[C@H]2CSc1cc2cnccc2[nH]1

bond,length (Å)
C1:C2,1.391
C2:C3,1.387
C3:C4,1.398
C4:C5,1.396
C5:C6,1.395
C5-C7,1.505
C7-N8,1.460
N8-C9,1.463
C9-C10,1.534
C10-C11,1.538
C11-S12,1.815
S12-C13,1.745
C13:C14,1.370
C14:C15,1.431
C15:C16,1.400
C16:N17,1.326
N17:C18,1.352
C18:C19,1.381
C19:C20,1.395
C20:N21,1.362
C6:C1,1.386
N21:C13,1.382
C10-C4,1.519
C20:C15,1.412

angle,value (degrees)
C2-C1-C6,119.3
C1-C2-C3,119.9
C2-C3-C4,121.3
C3-C4-C5,118.5
C3-C4-C10,120.0
C5-C4-C10,121.5
C4-C5-C6,120.0
C4-C5-C7,120.2
C6-C5-C7,119.8
C5-C6-C1,121.0
C5-C7-N8,109.3
C7-N8-C9,109.5
N8-C9-C10,111.7
C9-C10-C11,113.4